Calculated geometry and vibrations (gas phase, Å, at the energy minimum):

O=C1C[C@H](B(O)O)CO1, C4H7BO4:

16
C4H7BO4
B -0.8453 1.1956 -0.6061
H -1.7029 2.6714 0.3138
H -0.6494 1.3328 -2.5478
H -1.1429 -0.5694 1.4570
H -1.5267 -1.7636 0.1968
C 1.5104 -1.3864 0.8645
C 1.2949 -0.0583 0.1652
O 0.3100 -1.9804 1.0683
C -0.1153 -0.1911 -0.4256
H -0.0371 -0.7295 -1.3740
O -1.0003 1.8253 -1.8064
O 2.5424 -1.8812 1.2095
O -1.3136 1.8161 0.5090
H 1.3395 0.7234 0.9267
C -0.7498 -1.1246 0.6056
H 2.0859 0.1199 -0.5564

Vibrational wavenumbers, cm⁻¹: 23, 87, 143, 174, 250, 331, 485, 495, 527, 534, 589, 612, 691, 698, 827, 865, 914, 962, 1009, 1032, 1056, 1072, 1077, 1183, 1196, 1241, 1277, 1296, 1332, 1399, 1414, 1446, 1474, 1533, 1849, 3035, 3059, 3072, 3141, 3147, 3854, 3896
Zero-point energy: 3.366 eV
Entropy at 298.15 K (vibrations below 60 cm^-1 counted as 60): 381.7 J/(mol K)
Rotational constants (GHz): 3.837, 0.917, 0.856

O=C1C[C@H](Br)CO1, C4H5BrO2:

12
C4H5BrO2
O -1.2996 1.5130 -1.7898
H -0.2048 0.5057 1.8211
H -1.4768 -0.9356 -0.2539
H -0.4518 -1.0762 -1.6899
C -0.7104 0.9303 -0.9329
C 0.6200 -0.6618 0.1922
C -0.5702 -0.5698 -0.7381
C 0.4955 0.6254 0.9943
O -0.0345 1.5752 0.0580
H 1.4432 1.0036 1.3636
H 1.5556 -0.6893 -0.3579
Br 0.6339 -2.2204 1.3333

Vibrational wavenumbers, cm⁻¹: 98, 190, 201, 280, 448, 503, 576, 683, 783, 845, 917, 968, 1058, 1069, 1119, 1179, 1184, 1228, 1277, 1293, 1348, 1396, 1471, 1529, 1864, 3068, 3073, 3124, 3154, 3163
Zero-point energy: 2.423 eV
Entropy at 298.15 K (vibrations below 60 cm^-1 counted as 60): 346.3 J/(mol K)
Rotational constants (GHz): 5.999, 0.840, 0.757